## Calculated geometry (isolated molecules, Å, at the energy minimum)

### C=Cc1cccc(C(=O)OCS(C)(=O)=O)c1, C11H12O4S

28
C=Cc1cccc(C(=O)OCS(C)(=O)=O)c1 C11H12O4S
H -4.496 -1.488 -0.629
O 3.082 -2.050 0.081
O 1.416 2.048 0.388
H -4.474 0.554 0.521
H 4.071 -0.586 2.320
O 1.344 0.178 -0.865
C -2.698 -0.335 -0.281
C 2.737 0.280 -1.072
H -0.872 2.807 1.111
C -1.320 -0.173 -0.448
C -3.406 0.666 0.390
C -0.679 0.955 0.052
H -1.821 -2.674 -1.546
H 2.403 -0.082 1.932
O 5.041 -0.572 -0.338
C -1.397 1.943 0.729
H 2.961 -0.135 -2.052
C -3.423 -1.512 -0.778
H 3.089 1.304 -0.982
H 3.770 1.029 1.604
S 3.676 -0.749 0.060
H -3.334 2.553 1.409
H -3.508 -3.397 -1.701
C 0.781 1.149 -0.102
C -2.884 -2.580 -1.373
H -0.739 -0.922 -0.964
C -2.765 1.794 0.892
C 3.446 -0.006 1.643

Rotational constants (GHz): 0.912, 0.249, 0.210

### C=Cc1cccc(C(=O)OCS)c1, C10H10O2S

23
C=Cc1cccc(C(=O)OCS)c1 C10H10O2S
C -0.164 -1.755 0.048
H -3.852 1.046 1.396
H -0.241 1.620 0.280
H -3.368 -1.225 1.005
O 2.428 -1.135 -0.583
H 0.524 -2.549 -0.198
C -2.348 -0.999 0.723
C 1.651 -0.057 -0.363
C -0.615 0.607 0.317
C 3.775 -0.831 -0.951
S 3.971 -0.340 -2.669
H -1.818 -3.058 0.445
H -1.785 3.119 0.486
C 0.261 -0.426 0.006
H 4.321 -1.759 -0.824
C -2.705 2.709 0.876
H 3.532 0.911 -2.495
C -2.899 1.394 1.013
C -1.936 0.336 0.678
C -1.475 -2.034 0.408
H 4.166 -0.059 -0.297
O 2.057 1.077 -0.454
H -3.478 3.409 1.152

Rotational constants (GHz): 1.558, 0.331, 0.286

### C=Cc1cccc(C(=O)OCSC)c1, C11H12O2S

26
C=Cc1cccc(C(=O)OCSC)c1 C11H12O2S
H -1.109 -3.968 1.925
H 1.041 4.329 -0.864
H 2.673 -1.280 -0.195
H -0.811 -2.285 2.415
C 0.952 2.181 -0.621
C 0.046 -1.488 -0.279
C 2.344 2.079 -0.557
H 4.049 0.793 -0.357
C -0.968 3.780 -0.794
C 2.214 -0.310 -0.317
O -1.277 -1.283 -0.440
C 0.822 -0.224 -0.386
H -2.905 -2.319 -1.046
C 0.340 3.508 -0.771
C 2.971 0.847 -0.406
C -2.121 -2.435 -0.304
H -1.722 3.011 -0.699
S -2.934 -2.528 1.284
H 2.939 2.981 -0.624
H -1.315 4.796 -0.907
C -1.562 -3.064 2.324
H -0.881 1.044 -0.587
H -1.538 -3.332 -0.491
O 0.540 -2.568 -0.070
H -1.984 -3.270 3.304
C 0.196 1.008 -0.538

Rotational constants (GHz): 1.046, 0.325, 0.268

### C=Cc1cccc(C(=O)OC[N+](=O)[O-])c1, C10H9NO4

24
C=Cc1cccc(C(=O)OC[N+](=O)[O-])c1 C10H9NO4
H -0.691 -1.542 -0.604
H 1.348 -0.964 3.637
H -1.392 -2.778 -2.233
H -1.986 -2.729 -3.976
H -0.114 1.494 -3.577
H -1.272 -0.446 -4.221
H 1.973 0.678 4.041
C -0.478 -0.135 -2.232
C 0.427 -0.315 1.399
C 0.003 1.136 -2.562
H 1.259 2.111 0.432
C -1.520 -2.217 -3.148
O 1.113 0.534 2.229
C -0.323 -0.576 -0.917
O -0.040 0.097 5.479
C 0.303 0.227 0.030
C 1.200 0.106 3.542
O 0.007 -1.374 1.777
C -1.124 -0.947 -3.271
C 0.783 1.493 -0.313
H 0.989 2.920 -1.897
O -1.012 0.890 3.701
N -0.079 0.397 4.297
C 0.627 1.941 -1.616

Rotational constants (GHz): 1.440, 0.287, 0.257

### CC(=O)COC(=O)c1cccc(C(C)=O)c1, C12H12O4

28
CC(=O)COC(=O)c1cccc(C(C)=O)c1 C12H12O4
C 0.127 2.087 -0.023
C 1.179 2.880 0.426
O -1.943 0.497 -0.849
O -1.330 -0.991 -3.013
C -3.385 -2.212 -3.064
C 2.193 2.323 1.190
H -3.358 -1.000 -0.623
H -3.469 -3.010 -2.326
C -2.947 -0.342 -1.387
C -0.994 -0.163 -0.154
H -4.380 -1.788 -3.204
H 3.281 -1.658 1.754
H -0.665 2.510 -0.622
H 1.067 -0.884 1.285
H 4.143 -1.298 3.269
H -3.016 -2.621 -3.999
H 1.203 3.931 0.178
O -1.054 -1.344 0.080
C 3.270 -1.064 2.668
C 1.121 0.171 1.060
O 4.177 1.130 2.735
C -2.428 -1.173 -2.550
C 2.171 0.963 1.512
H 3.018 2.921 1.549
C 0.099 0.732 0.297
H 2.365 -1.325 3.216
H -3.731 0.322 -1.747
C 3.286 0.406 2.340

Rotational constants (GHz): 1.280, 0.239, 0.215

### CC(=O)COC(=O)c1cccc(C(C)C)c1, C13H16O3

32
CC(=O)COC(=O)c1cccc(C(C)C)c1 C13H16O3
C 0.829 0.274 -0.129
H 0.608 0.941 -0.950
H -3.850 -1.020 0.767
H -2.598 -2.247 -2.559
H 2.671 1.871 -1.593
C -4.146 -1.503 -1.299
H 2.585 3.909 0.739
C -4.146 -0.527 -0.158
O -1.323 -0.324 -1.861
H 1.153 3.127 0.069
C 0.024 -0.849 0.038
C 2.118 -0.372 1.780
C 1.888 0.529 0.740
H -5.138 -0.098 -0.062
H 1.480 3.022 1.798
C 1.317 -1.497 1.952
H 4.077 2.657 -0.881
C 0.264 -1.743 1.083
C 2.753 1.756 0.572
C -1.089 -1.046 -0.923
C -2.919 -2.374 -1.528
H 2.937 -0.189 2.465
H -3.420 0.261 -0.357
C 1.945 3.030 0.813
H 4.005 0.893 -0.982
H -0.363 -2.612 1.205
O -1.841 -2.125 -0.626
H -3.206 -3.409 -1.360
H 3.539 1.702 1.329
H 1.516 -2.180 2.765
C 3.418 1.793 -0.802
O -5.088 -1.653 -2.042

Rotational constants (GHz): 1.110, 0.243, 0.223